# Computed tautomeric equilibria (isolated molecules, 298.15 K, from a machine-learned potential, ±0.03 eV)

tautomer A: tautomer B, ΔH (A to B) (eV), ΔG (A to B) (eV)
NC(=O)CN=C(O)c1cccc([N+](=O)[O-])c1: NC(=O)CNC(=O)c1cccc([N+](=O)[O-])c1, -0.426, -0.445
NC(O)=CN=C(O)c1cccc([N+](=O)[O-])c1: NC(=O)CNC(=O)c1cccc([N+](=O)[O-])c1, -1.233, -1.214
N=C(O)CN=C(O)c1cccc([N+](=O)[O-])c1: NC(=O)CNC(=O)c1cccc([N+](=O)[O-])c1, -1.067, -1.096
N=C(O)CNC(=O)c1cccc([N+](=O)[O-])c1: NC(=O)CNC(=O)c1cccc([N+](=O)[O-])c1, -0.528, -0.548
NC(=O)c1cccc(C(O)=NCBr)c1: NC(=O)c1cccc(C(=O)NCBr)c1, -0.501, -0.511
N=C(O)c1cccc(C(=O)NCBr)c1: NC(=O)c1cccc(C(=O)NCBr)c1, -0.519, -0.536
N=C(O)c1cccc(C(O)=NCBr)c1: NC(=O)c1cccc(C(=O)NCBr)c1, -1.005, -1.029
N=C(O)c1cccc(C(=O)NCC2CC2)c1: NC(=O)c1cccc(C(=O)NCC2CC2)c1, -0.506, -0.505
N=C(O)c1cccc(C(O)=NCC2CC2)c1: NC(=O)c1cccc(C(=O)NCC2CC2)c1, -1.125, -1.156
NC(=O)c1cccc(C(O)=NCC2CC2)c1: NC(=O)c1cccc(C(=O)NCC2CC2)c1, -0.617, -0.625
N=C(O)c1cccc(C(=O)NCO)c1: NC(=O)c1cccc(C(=O)NCO)c1, -0.509, -0.521
NC(=O)c1cccc(C(O)=NCO)c1: NC(=O)c1cccc(C(=O)NCO)c1, -0.553, -0.558
N=C(O)c1cccc(C(O)=NCO)c1: NC(=O)c1cccc(C(=O)NCO)c1, -1.053, -1.072
NCCN=C(O)c1cccc(C(=O)O)c1: NCCNC(=O)c1cccc(C(=O)O)c1, -0.445, -0.489
NCCN=C(O)c1cccc(C2CC2)c1: NCCNC(=O)c1cccc(C2CC2)c1, -0.487, -0.522
NCCN=C(O)c1cccc(C=O)c1: NCCNC(=O)c1cccc(C=O)c1, -0.431, -0.473
NCCN=C(O)c1cccc(CO)c1: NCCNC(=O)c1cccc(CO)c1, -0.448, -0.486
NCCN=C(O)c1cccc(F)c1: NCCNC(=O)c1cccc(F)c1, -0.466, -0.496
NCCN=C(O)c1cccc(N)c1: NCCNC(=O)c1cccc(N)c1, -0.480, -0.518
NCCNC(=O)C1=CC=CC(=S)C1: NCCNC(=O)c1cccc(S)c1, -1.061, -1.056
NCCN=C(O)C1=CC=CC(=S)C1: NCCNC(=O)c1cccc(S)c1, -1.428, -1.468
NCCN=C(O)c1cccc(S)c1: NCCNC(=O)c1cccc(S)c1, -0.441, -0.478
NCN=C(O)c1cccc(-c2ccccc2)c1: NCNC(=O)c1cccc(-c2ccccc2)c1, -0.474, -0.499